Heats of reaction, computed (gas phase, 298.15 K, ±0.02 to 0.05 eV):

reaction: heat of reaction (eV)
- NC(=O)C1CCC(c2ccncc2)C1=O + methanol (CO) -> COC1(O)C(C(N)=O)CCC1c1ccncc1: -0.339
- NC(=O)C1CCC(c2ccncc2)C1=O + water (O) -> NC(=O)C1CCC(c2ccncc2)C1(O)O: -0.258
- NC(=O)C1CCC(c2ccncc2)C1=O + chlorine (ClCl) -> NC(=O)C1CCC(c2ccncc2Cl)C1=O + hydrogen chloride (Cl): -1.272
- NC(=O)C1CCC(c2ccncc2)C1=O + hydrogen ([H][H]) -> NC(=O)C1CCC(c2ccncc2)C1O: -0.600
- OCNc1nnc(SC(F)F)cc1C(F)(F)F + hydrogen peroxide (OO) -> O=S(c1cc(C(F)(F)F)c(NCO)nn1)C(F)F + water (O): -1.928
- OCNc1nnc(SC(F)F)cc1C(F)(F)F + nitric acid (O[N+](=O)[O-]) -> O=[N+]([O-])c1c(SC(F)F)nnc(NCO)c1C(F)(F)F + water (O): -0.667
- OCNc1nnc(SC(F)F)cc1C(F)(F)F + chlorine (ClCl) -> OCNc1nnc(SC(F)(F)Cl)cc1C(F)(F)F + hydrogen chloride (Cl): -1.136
- OCNc1nnc(SC(F)F)cc1C(F)(F)F + methane (C) -> Cc1cc(SC(F)F)nnc1NCO + fluoroform (FC(F)F): -0.017
- C=CC1CNCN1 + hydrogen bromide (Br) -> BrCCC1CNCN1: -0.796
- C=CC1CNCN1 + chlorine (ClCl) -> C=CC1(Cl)CNCN1 + hydrogen chloride (Cl): -1.535
- C=CC1CNCN1 + hydrogen ([H][H]) -> CCC1CNCN1: -1.351
- C=CC1CNCN1 + hydrogen chloride (Cl) -> ClCCC1CNCN1: -0.699
- COc1ccnc(C=O)c1 + methylamine (CN) -> CN=Cc1cc(OC)ccn1 + water (O): -0.265
- COc1ccnc(C=O)c1 + chlorine (ClCl) -> COc1cc(Cl)nc(C=O)c1 + hydrogen chloride (Cl): -1.301
- COc1ccnc(C=O)c1 + chlorine (ClCl) -> COc1cc(C=O)ncc1Cl + hydrogen chloride (Cl): -1.161
- COc1ccnc(C=O)c1 + nitric acid (O[N+](=O)[O-]) -> COc1cc(C=O)nc([N+](=O)[O-])c1 + water (O): -1.191
- CP(C)c1ccc(NO)cc1 + nitric acid (O[N+](=O)[O-]) -> CP(C)c1ccc(NO)cc1[N+](=O)[O-] + water (O): -1.230
- CP(C)c1ccc(NO)cc1 + chlorine (ClCl) -> CP(C)c1ccc(NO)c(Cl)c1 + hydrogen chloride (Cl): -1.298
- CP(C)c1ccc(NO)cc1 + chlorine (ClCl) -> CP(C)c1ccc(NO)cc1Cl + hydrogen chloride (Cl): -1.265
- CP(C)c1ccc(NO)cc1 + chlorine (ClCl) -> CP(CCl)c1ccc(NO)cc1 + hydrogen chloride (Cl): -1.177
- C=C=CCC(F)(F)F + hydrogen chloride (Cl) -> C=C(Cl)CCC(F)(F)F: -1.167
- C=C=CCC(F)(F)F + hydrogen bromide (Br) -> CC(Br)=CCC(F)(F)F: -1.294
- C=C=CCC(F)(F)F + hydrogen ([H][H]) -> C=CCCC(F)(F)F: -1.730
- C=C=CCC(F)(F)F + hydrogen ([H][H]) -> CC=CCC(F)(F)F: -1.822
- CN=NCN + chlorine (ClCl) -> NCN=NCCl + hydrogen chloride (Cl): -1.147
- CN=NCN + chlorine (ClCl) -> CN=NC(N)Cl + hydrogen chloride (Cl): -1.411
- CNC1CCCCC1OC(=O)c1ncno1 + chlorine (ClCl) -> CNC1C(Cl)CCCC1OC(=O)c1ncno1 + hydrogen chloride (Cl): -1.309
- CNC1CCCCC1OC(=O)c1ncno1 + chlorine (ClCl) -> CNC1CC(Cl)CCC1OC(=O)c1ncno1 + hydrogen chloride (Cl): -1.341
- CNC1CCCCC1OC(=O)c1ncno1 + water (O) -> CNC1CCCCC1O + O=C(O)c1ncno1: 0.168
- CNC1CCCCC1OC(=O)c1ncno1 + chlorine (ClCl) -> CNC1CCCCC1OC(=O)c1nc(Cl)no1 + hydrogen chloride (Cl): -1.099